## Reaction enthalpies from bond strengths (calculated, isolated molecules, 298.15 K, bond dissociation enthalpies in kJ/mol, ±2 kJ/mol)

C1CC2CCC2CCO1 + chlorine (ClCl) -> hydrogen chloride (Cl) + ClC1CC2CCC2CCO1; broken H-C in C1CC2CCC2CCO1 401.0, Cl-Cl in chlorine (ClCl) 242.0; formed H-Cl in hydrogen chloride (Cl) 431.1, C-Cl in ClC1CC2CCC2CCO1 354.8; ΔH 643.0 - 785.9 = -142.9 kJ/mol

C1CC2CCC2CS1 + hydrogen chloride (Cl) -> ClC1CC2CSCCC12 + hydrogen ([H][H]); broken C-H in C1CC2CCC2CS1 421.1, Cl-H in hydrogen chloride (Cl) 431.1; formed C-Cl in ClC1CC2CSCCC12 368.3, H-H in hydrogen ([H][H]) 435.4; ΔH 852.2 - 803.7 = 48.5 kJ/mol